**Enthalpies of homolysis, computed (isolated molecules, 298.15 K, ±0.017 eV)**

**Nc1ccc(Cl)nc1**

| bond | radicals formed | enthalpy of homolysis (eV) |
| --- | --- | --- |
| N-H | [NH]c1ccc(Cl)nc1 + [H] (hydrogen atom) | 3.946 |
| C-Cl | Nc1cc[c]nc1 + [Cl] (chlorine atom) | 4.059 |
| C-N | [NH2] (amino radical) + Clc1cc[c]cn1 | 4.551 |
| C-H | Nc1[c]nc(Cl)cc1 + [H] (hydrogen atom) | 4.663 |
| C-H | Nc1[c]cc(Cl)nc1 + [H] (hydrogen atom) | 4.901 |
| C-H | Nc1c[c]c(Cl)nc1 + [H] (hydrogen atom) | 4.947 |

**NC(=O)CO**

| bond | radicals formed | enthalpy of homolysis (eV) |
| --- | --- | --- |
| C-H | NC(=O)[CH]O + [H] (hydrogen atom) | 3.683 |
| C-C | N[C]=O + [CH2]O | 3.711 |
| C-O | [CH2]C(N)=O + [OH] (hydroxyl radical) | 4.000 |
| C-N | [NH2] (amino radical) + O=[C]CO | 4.382 |
| O-H | NC(=O)C[O] + [H] (hydrogen atom) | 4.583 |
| N-H | [NH]C(=O)CO + [H] (hydrogen atom) | 4.906 |

**OC=CF**

| bond | radicals formed | enthalpy of homolysis (eV) |
| --- | --- | --- |
| O-H | [O]C=CF + [H] (hydrogen atom) | 3.606 |
| C-O | [OH] (hydroxyl radical) + [CH]=CF | 4.816 |
| C-H | O[C]=CF + [H] (hydrogen atom) | 4.917 |
| C-H | OC=[C]F + [H] (hydrogen atom) | 5.083 |
| C-F | [CH]=CO + [F] (fluorine atom) | 5.352 |